Bonds broken and formed, calculated (isolated molecules, 298.15 K, bond dissociation enthalpies in kJ/mol, ±1.8 kJ/mol):

OC(=CF)C[SiH3] + Cl (hydrogen chloride) -> OC(Cl)=CF + C[SiH3]: ΔH 45.5 kJ/mol
  broken: C-C in OC(=CF)C[SiH3] 434.7, Cl-H in Cl (hydrogen chloride) 431.1
  formed: C-Cl in OC(Cl)=CF 395.7, C-H in C[SiH3] 424.6